Enthalpies of isomers, calculated (isolated molecules, 298.15 K, ±0.4 kcal/mol)

C5H3N3O3

isomer,enthalpy above the lowest of these (kcal/mol)
O=Cc1ccnc([N+](=O)[O-])n1,0.0
O=Cc1cnc([N+](=O)[O-])nc1,1.8
O=Cc1cnc([N+](=O)[O-])cn1,2.4
O=Cc1ccc([N+](=O)[O-])nn1,20.3
NC#COC(=O)c1conn1,20.6

C5H11FO

isomer,enthalpy above the lowest of these (kcal/mol)
C[C@@H](CO)CCF,0.0
CO[C@@H](C)CCF,7.4